**Proton affinities (calculated, isolated molecules, 298.15 K, ±0.02 eV)**

O=Cc1cc(C(=O)O)n[nH]1

{"ion_formed": "O=Cc1cc(C(=O)O)[nH+][nH]1", "atom": "N", "proton_affinity_ev": 8.814}
{"ion_formed": "O=Cc1cc(C(O)=[OH+])n[nH]1", "atom": "O", "proton_affinity_ev": 8.588}
{"ion_formed": "O=C(O)c1cc(C=[OH+])[nH]n1", "atom": "O", "proton_affinity_ev": 8.048}
{"ion_formed": "O=Cc1cc(C(=O)[OH2+])n[nH]1", "atom": "O", "proton_affinity_ev": 7.715}

O=Cc1cc(C=O)[nH]n1

{"ion_formed": "O=Cc1cc(C=O)[nH+][nH]1", "atom": "N", "proton_affinity_ev": 8.672}
{"ion_formed": "O=Cc1cc(C=[OH+])n[nH]1", "atom": "O", "proton_affinity_ev": 8.457}
{"ion_formed": "O=Cc1cc(C=[OH+])[nH]n1", "atom": "O", "proton_affinity_ev": 8.116}

O=Cc1cc(F)[nH]n1

{"ion_formed": "O=Cc1cc(F)[nH][nH+]1", "atom": "N", "proton_affinity_ev": 8.747}
{"ion_formed": "[OH+]=Cc1cc(F)[nH]n1", "atom": "O", "proton_affinity_ev": 8.487}